# Computed bond strengths (gas phase, 298.15 K, ±0.5 kcal/mol)

## COCC(C)C1CC1

| bond | radicals formed | bond dissociation enthalpy (kcal/mol) |
| --- | --- | --- |
| C-O | [CH3] + CC(C[O])C1CC1 | 83.5 |
| C-C | [CH2]OC + C[CH]C1CC1 | 84.0 |
| C-O | C[O] + [CH2]C(C)C1CC1 | 86.2 |
| C-C | COC[CH]C1CC1 + [CH3] | 87.9 |
| C-H | CO[CH]C(C)C1CC1 + [H] | 95.4 |
| C-H | [CH2]OCC(C)C1CC1 + [H] | 96.1 |
| C-H | COC[C](C)C1CC1 + [H] | 96.7 |
| C-C | C[CH]COC + [CH]1CC1 | 98.5 |
| C-H | [CH2]C(COC)C1CC1 + [H] | 101.9 |
| C-H | COCC(C)[C]1CC1 + [H] | 106.4 |
| C-H | COCC(C)C1[CH]C1 + [H] | 108.9 |

## O=C(O)CC(=O)CCO

| bond | radicals formed | bond dissociation enthalpy (kcal/mol) |
| --- | --- | --- |
| C-C | [CH2]C(=O)O + O=[C]CCO | 79.1 |
| C-C | [CH2]C(=O)CC(=O)O + [CH2]O | 83.2 |
| C-C | O=[C]O + [CH2]C(=O)CCO | 84.9 |
| C-C | O=[C]CC(=O)O + [CH2]CO | 87.5 |
| C-H | O=C(O)[CH]C(=O)CCO + [H] | 92.0 |
| C-H | O=C(O)CC(=O)C[CH]O + [H] | 93.9 |
| C-H | O=C(O)CC(=O)[CH]CO + [H] | 94.1 |
| C-O | [CH2]CC(=O)CC(=O)O + [OH] | 96.7 |
| O-H | [O]CCC(=O)CC(=O)O + [H] | 107.8 |
| C-O | O=[C]CC(=O)CCO + [OH] | 109.1 |
| O-H | [O]C(=O)CC(=O)CCO + [H] | 111.0 |